Computed proton affinities (isolated molecules, 298.15 K, machine-learned potential, ±0.6 kcal/mol)

**CC(=O)CC1CCOC1=O**

ion formed,atom,proton affinity (kcal/mol)
CC(=O)CC1CCOC1=[OH+],O,213.8
CC(=O)CC1CC[OH+]C1=O,O,189.8

**COC(=O)c1cc(OCNC(C)=O)cnc1C=NO**

ion formed,atom,proton affinity (kcal/mol)
COC(=O)c1cc(OCNC(C)=O)c[nH+]c1C=NO,N,234.6
COC(=O)c1cc(OCNC(C)=O)cnc1C=[NH+]O,N,231.3
COC(=O)c1cc(OCNC(C)=[OH+])cnc1C=NO,O,206.2